# Tautomeric equilibria (calculated, gas phase, 298.15 K, ±0.3 kcal/mol)

| tautomer A | tautomer B | ΔH (A to B) (kcal/mol) | ΔG (A to B) (kcal/mol) | B at equilibrium (%) |
| --- | --- | --- | --- | --- |
| O=C1CCC1Cl | OC1=CCC1Cl | 12.4 | 12.4 | <1 |
| O=C1CCC1Cl | OC1=C(Cl)CC1 | 11.0 | 11.1 | <1 |
| O=C1CCC1F | OC1=CCC1F | 11.9 | 11.9 | <1 |
| O=C1CCC1F | OC1=C(F)CC1 | 12.6 | 12.6 | <1 |